# Proton affinities (computed, gas phase, 298.15 K, ±2 kJ/mol)

## O=CC1CC(Br)OC1=O

| ion formed | atom | proton affinity (kJ/mol) |
| --- | --- | --- |
| O=CC1CC(Br)OC1=[OH+] | O | 807.9 |

## O=CC1CC(C(=O)O)OC1=O

| ion formed | atom | proton affinity (kJ/mol) |
| --- | --- | --- |
| O=CC1CC(C(=O)O)OC1=[OH+] | O | 826.7 |
| O=C1OC(C(=O)O)CC1C=[OH+] | O | 807.4 |
| O=CC1CC(C(O)=[OH+])OC1=O | O | 805.3 |
| O=CC1CC(C(=O)O)[OH+]C1=O | O | 752.2 |

## O=CC1CC(C(F)(F)F)C(=O)O1

| ion formed | atom | proton affinity (kJ/mol) |
| --- | --- | --- |
| O=CC1CC(C(F)(F)F)C(=[OH+])O1 | O | 793.6 |
| O=C1OC(C=[OH+])CC1C(F)(F)F | O | 759.0 |
| O=CC1CC(C(F)(F)F)C(=O)[OH+]1 | O | 731.1 |

## O=CC1CC(Cc2ccccc2)C(=O)O1

| ion formed | atom | proton affinity (kJ/mol) |
| --- | --- | --- |
| O=CC1CC(Cc2ccccc2)C(=[OH+])O1 | O | 858.1 |
| O=C1OC(C=[OH+])CC1Cc1ccccc1 | O | 805.2 |
| O=CC1CC(Cc2ccccc2)C(=O)[OH+]1 | O | 793.9 |